## Bonds broken and formed, calculated (isolated molecules, 298.15 K, bond dissociation enthalpies in kcal/mol, machine-learned potential, ±0.5 kcal/mol)

S=C(NBr)NCCl + O (water) → OCCl + NC(=S)NBr
Broken: C-N in S=C(NBr)NCCl 80.3, O-H in O (water) 118.6
Formed: C-O in OCCl 94.6, N-H in NC(=S)NBr 99.8
ΔH = 198.9 - 194.4 = 4.5 kcal/mol